# Electron affinities of radicals (computed, gas phase, 298.15 K, ±2 kJ/mol)

radical	anion	electron affinity (kJ/mol)
COC=C(C)[CH]C(C)=O	COC=C(C)[CH-]C(C)=O	168
[CH2]C(=O)CC(C)=COC	[CH2-]C(=O)CC(C)=COC	180
COCC(C)=CC[NH]	COCC(C)=CC[NH-]	95
COCC=C(C)C[NH]	COCC=C(C)C[NH-]	102
COc1ccc(C(C)=C[CH]C(C)=O)cc1	COc1ccc(C(C)=C[CH-]C(C)=O)cc1	181
[CH2]C(=O)CC=C(C)c1ccc(OC)cc1	[CH2-]C(=O)CC=C(C)c1ccc(OC)cc1	192
COc1ccc(C(C)=C[O])cc1	COc1ccc(C(C)=C[O-])cc1	182